Conformers, calculated (gas phase, atoms numbered as in the SMILES, hydrogens last, ±0.1 kcal/mol):

Cc1cnc(/N=C/[C@H]2CC[C@@H]3NCCC[C@@H]23)cc1C(F)F:

| conformer | shape | energy above the lowest (kcal/mol) |
| --- | --- | --- |
| 1 | N4-C5-N6-C7 29°; N6-C7-C8-C9 -14°; C17-C18-C19-F20 114°; C10 on C11 equatorial; C8 on C16 equatorial | 0.00 |
| 2 | N4-C5-N6-C7 -31°; N6-C7-C8-C9 126°; C17-C18-C19-F20 -118°; C10 on C11 equatorial; C8 on C16 equatorial | 0.22 |
| 3 | N4-C5-N6-C7 -28°; N6-C7-C8-C9 129°; C17-C18-C19-F20 113°; C10 on C11 equatorial; C8 on C16 equatorial | 0.46 |
| 4 | N4-C5-N6-C7 -32°; N6-C7-C8-C9 131°; C17-C18-C19-F20 113°; C10 on C11 equatorial; C8 on C16 equatorial | 0.46 |
| 5 | N4-C5-N6-C7 -27°; N6-C7-C8-C9 134°; C17-C18-C19-F20 116°; C10 on C11 equatorial; C8 on C16 equatorial | 0.49 |

Cc1cnc(NC(=O)[C@]2(C(=O)O)C[C@@H]2[N+](=O)[O-])o1:

| conformer | shape | energy above the lowest (kcal/mol) |
| --- | --- | --- |
| 1 | N4-C5-N6-C7 3°; C5-N6-C7-O8 176°; N6-C7-C9-C10 -69°; C7-C9-C10-O11 -4°; C9-C10-O12-H24 179° | 0.00 |
| 2 | N4-C5-N6-C7 -5°; C5-N6-C7-O8 177°; N6-C7-C9-C10 -68°; C7-C9-C10-O11 -3°; C9-C10-O12-H24 179° | 0.02 |
| 3 | N4-C5-N6-C7 39°; C5-N6-C7-O8 166°; N6-C7-C9-C10 -81°; C7-C9-C10-O11 -107°; C9-C10-O12-H24 7°; hydrogen bond O12-H···N4 1.72 Å | 0.71 |
| 4 | N4-C5-N6-C7 176°; C5-N6-C7-O8 178°; N6-C7-C9-C10 -70°; C7-C9-C10-O11 178°; C9-C10-O12-H24 -179° | 0.87 |
| 5 | N4-C5-N6-C7 4°; C5-N6-C7-O8 -3°; N6-C7-C9-C10 172°; C7-C9-C10-O11 -177°; C9-C10-O12-H24 0°; hydrogen bond N6-H···O16 1.90 Å; hydrogen bond O12-H···O8 1.62 Å | 3.84 |